Calculated bond dissociation enthalpies (isolated molecules, 298.15 K, some bonds left out, ±0.02 eV)

CN(C)C1CCCCS1

bond	radicals formed	bond dissociation enthalpy (eV)
C-N	methyl radical ([CH3]) + C[N]C1CCCCS1	3.323
C-N	C[N]C + [CH]1CCCCS1	3.176
C-H	[CH2]N(C)C1CCCCS1 + hydrogen atom ([H])	4.010
C-H	CN(C)[C]1CCCCS1 + hydrogen atom ([H])	3.915
C-H	CN(C)C1[CH]CCCS1 + hydrogen atom ([H])	4.267
C-H	CN(C)C1C[CH]CCS1 + hydrogen atom ([H])	4.297
C-H	CN(C)C1CC[CH]CS1 + hydrogen atom ([H])	4.269
C-H	CN(C)C1CCC[CH]S1 + hydrogen atom ([H])	4.034

CN(C)C1CCCNC1

bond	radicals formed	bond dissociation enthalpy (eV)
C-N	methyl radical ([CH3]) + C[N]C1CCCNC1	3.301
C-N	C[N]C + [CH]1CCCNC1	3.395
C-H	[CH2]N(C)C1CCCNC1 + hydrogen atom ([H])	3.982
C-H	CN(C)[C]1CCCNC1 + hydrogen atom ([H])	4.039
C-H	CN(C)C1[CH]CCNC1 + hydrogen atom ([H])	4.274
C-H	CN(C)C1C[CH]CNC1 + hydrogen atom ([H])	4.330
N-H	CN(C)C1CCC[N]C1 + hydrogen atom ([H])	4.097
C-H	CN(C)C1[CH]NCCC1 + hydrogen atom ([H])	4.030

CN(C)C1CCCS1

bond	radicals formed	bond dissociation enthalpy (eV)
C-N	methyl radical ([CH3]) + C[N]C1CCCS1	3.324
C-N	C[N]C + [CH]1CCCS1	3.150
C-H	[CH2]N(C)C1CCCS1 + hydrogen atom ([H])	4.022
C-H	CN(C)[C]1CCCS1 + hydrogen atom ([H])	3.905
C-H	CN(C)C1[CH]CCS1 + hydrogen atom ([H])	4.204
C-H	CN(C)C1C[CH]CS1 + hydrogen atom ([H])	4.207
C-H	CN(C)C1CC[CH]S1 + hydrogen atom ([H])	3.953